Bond dissociation enthalpy by substituent (computed, gas phase, 298.15 K, machine-learned potential, ±0.02 eV):

| substituent | molecule | product | bond dissociation enthalpy (eV) |
| --- | --- | --- | --- |
| trimethylsilyl | C[Si](C)(C)CC(O)c1ccc(F)cc1 | C[Si](C)(C)CC([O])c1ccc(F)cc1 + [H] | 4.568 |
| phenyl | OC(Cc1ccccc1)c1ccc(F)cc1 | [O]C(Cc1ccccc1)c1ccc(F)cc1 + [H] | 4.609 |
| H | CC(O)c1ccc(F)cc1 | CC([O])c1ccc(F)cc1 + [H] | 4.622 |
| acetyl | CC(=O)CC(O)c1ccc(F)cc1 | CC(=O)CC([O])c1ccc(F)cc1 + [H] | 4.700 |
| carbamoyl | NC(=O)CC(O)c1ccc(F)cc1 | NC(=O)CC([O])c1ccc(F)cc1 + [H] | 4.727 |
| methylsulfonyl | CS(=O)(=O)CC(O)c1ccc(F)cc1 | CS(=O)(=O)CC([O])c1ccc(F)cc1 + [H] | 4.737 |

| substituent | molecule | product | bond dissociation enthalpy (eV) |
| --- | --- | --- | --- |
| 4-aminophenyl | CSC(N)Cc1ccc(N)cc1 | CS[CH]N + [CH2]c1ccc(N)cc1 | 2.949 |
| carboxymethyl | CSC(N)CCC(=O)O | CS[CH]N + [CH2]CC(=O)O | 3.504 |
| allyl | C=CCCC(N)SC | [CH2]CC=C + CS[CH]N | 3.516 |
| H | CSC(C)N | CS[CH]N + [CH3] | 3.518 |
| methoxymethyl | COCCC(N)SC | [CH2]COC + CS[CH]N | 3.520 |
| 2-oxopropyl | CSC(N)CCC(C)=O | CS[CH]N + [CH2]CC(C)=O | 3.555 |

| substituent | molecule | product | bond dissociation enthalpy (eV) |
| --- | --- | --- | --- |
| aminomethyl | NCCSCC(=O)O | NCCS[CH]C(=O)O + [H] | 3.674 |
| benzyl | O=C(O)CSCCc1ccccc1 | O=C(O)[CH]SCCc1ccccc1 + [H] | 3.691 |
| mercapto | O=C(O)CSCS | O=C(O)[CH]SCS + [H] | 3.732 |
| vinyl | C=CCSCC(=O)O | C=CCS[CH]C(=O)O + [H] | 3.767 |
| methoxycarbonyl | COC(=O)CSCC(=O)O | COC(=O)CS[CH]C(=O)O + [H] | 3.769 |
| methylthio | CSCSCC(=O)O | CSCS[CH]C(=O)O + [H] | 3.770 |
| carbamoyl | NC(=O)CSCC(=O)O | NC(=O)CS[CH]C(=O)O + [H] | 3.801 |
| bromo | O=C(O)CSCBr | O=C(O)[CH]SCBr + [H] | 3.806 |